# Bonds broken and formed, calculated (isolated molecules, 298.15 K, bond dissociation enthalpies in kcal/mol, ±0.5 kcal/mol)

C1CCCSCC1 + O (water) -> OC1CCCSCC1 + [H][H] (hydrogen); broken C-H in C1CCCSCC1 96.4, O-H in O (water) 118.6; formed C-O in OC1CCCSCC1 92.7, H-H in [H][H] (hydrogen) 104.1; ΔH 215.0 - 196.8 = 18.2 kcal/mol